**Interaction energies, computed (isolated molecules, molecules kept rigid in the shapes that they have in contact, zero with the same shapes far apart, ±0.4 kJ/mol)**

**O=C/C=C/Cl and ammonia, N, C···N**

distance (Å): interaction energy (kJ/mol)
- 2.94: -10
- 3.14: -18
- 3.34: -20
- 3.54: -19
- 3.74: -16
- 4.04: -13
- 4.34: -9
- 4.84: -6
- 5.34: -3
- 6.34: -1
- 7.34: -1
- 9.34: 0

**C=CCCS and acetonitrile, CC#N, S···C**

- 3.21: -11
- 3.41: -17
- 3.61: -19
- 3.81: -18
- 4.01: -16
- 4.31: -13
- 4.61: -10
- 5.11: -7
- 5.61: -4
- 6.61: -2
- 7.61: -1
- 9.61: 0